Reaction thermochemistry, calculated (gas phase, 298.15 K, ±0.8 kcal/mol)

{"reaction": "CN(C)CO[SiH2]c1ccc(F)cc1 + ClCl (chlorine) ⇌ CN(C)CO[SiH2]c1ccc(F)cc1Cl + Cl (hydrogen chloride)", "type": "chlorination of the aromatic ring", "reaction_enthalpy_kcal_per_mol": -29.2, "delta_g_kcal_per_mol": -28.5}
{"reaction": "CN(C)CO[SiH2]c1ccc(F)cc1 + ClCl (chlorine) ⇌ CN(C)CO[SiH2]c1ccc(F)c(Cl)c1 + Cl (hydrogen chloride)", "type": "chlorination of the aromatic ring", "reaction_enthalpy_kcal_per_mol": -26.5, "delta_g_kcal_per_mol": -25.9}